# Bond lengths and angles, calculated (isolated molecules, atoms numbered as in the SMILES, hydrogens last)

## O=C(N[C@@H]1CCCNC1)c1cccc2c1CCCC2

| bond | length (Å) |
| --- | --- |
| O1=C2 | 1.222 |
| C2-N3 | 1.360 |
| N3-C4 | 1.449 |
| C4-C5 | 1.526 |
| C5-C6 | 1.525 |
| C6-C7 | 1.525 |
| C7-N8 | 1.461 |
| N8-C9 | 1.455 |
| C2-C10 | 1.498 |
| C10:C11 | 1.392 |
| C11:C12 | 1.390 |
| C12:C13 | 1.384 |
| C13:C14 | 1.397 |
| C14:C15 | 1.400 |
| C15-C16 | 1.512 |
| C16-C17 | 1.522 |
| C17-C18 | 1.520 |
| C18-C19 | 1.521 |
| C9-C4 | 1.527 |
| C15:C10 | 1.407 |
| C19-C14 | 1.512 |
| N3-H20 | 1.006 |
| C4-H21 | 1.092 |
| C5-H22 | 1.090 |
| C5-H23 | 1.095 |
| C6-H24 | 1.094 |
| C6-H25 | 1.091 |
| C7-H26 | 1.094 |
| C7-H27 | 1.089 |
| N8-H28 | 1.013 |
| C9-H29 | 1.096 |
| C9-H30 | 1.090 |
| C11-H31 | 1.082 |
| C12-H32 | 1.081 |
| C13-H33 | 1.083 |
| C16-H34 | 1.090 |
| C16-H35 | 1.092 |
| C17-H36 | 1.094 |
| C17-H37 | 1.090 |
| C18-H38 | 1.090 |
| C18-H39 | 1.093 |
| C19-H40 | 1.094 |
| C19-H41 | 1.091 |

| angle | value (degrees) |
| --- | --- |
| O1-C2-N3 | 122.3 |
| O1-C2-C10 | 122.9 |
| N3-C2-C10 | 114.8 |
| C2-N3-C4 | 121.8 |
| N3-C4-C5 | 112.4 |
| N3-C4-C9 | 109.5 |
| C5-C4-C9 | 110.4 |
| C4-C5-C6 | 110.2 |
| C5-C6-C7 | 110.2 |
| C6-C7-N8 | 113.7 |
| C7-N8-C9 | 112.1 |
| N8-C9-C4 | 113.8 |
| C2-C10-C11 | 118.8 |
| C2-C10-C15 | 120.3 |

## O=C(N[C@@H]1CCCNC1)c1ccccc1

| bond | length (Å) |
| --- | --- |
| O1=C2 | 1.222 |
| C2-N3 | 1.358 |
| N3-C4 | 1.451 |
| C4-C5 | 1.520 |
| C5-C6 | 1.525 |
| C6-C7 | 1.527 |
| C7-N8 | 1.458 |
| N8-C9 | 1.455 |
| C2-C10 | 1.497 |
| C10:C11 | 1.394 |
| C11:C12 | 1.388 |
| C12:C13 | 1.392 |
| C13:C14 | 1.390 |
| C14:C15 | 1.391 |
| C9-C4 | 1.531 |
| C15:C10 | 1.394 |
| N3-H16 | 1.004 |
| C4-H17 | 1.093 |
| C5-H18 | 1.096 |
| C5-H19 | 1.091 |
| C6-H20 | 1.093 |
| C6-H21 | 1.091 |
| C7-H22 | 1.090 |
| C7-H23 | 1.094 |
| N8-H24 | 1.012 |
| C9-H25 | 1.095 |
| C9-H26 | 1.089 |
| C11-H27 | 1.080 |
| C12-H28 | 1.081 |
| C13-H29 | 1.081 |
| C14-H30 | 1.081 |
| C15-H31 | 1.082 |

| angle | value (degrees) |
| --- | --- |
| O1-C2-N3 | 122.1 |
| O1-C2-C10 | 121.6 |
| N3-C2-C10 | 116.3 |
| C2-N3-C4 | 121.3 |
| N3-C4-C5 | 110.4 |
| N3-C4-C9 | 110.9 |
| C5-C4-C9 | 110.3 |
| C4-C5-C6 | 110.0 |
| C5-C6-C7 | 110.5 |
| C6-C7-N8 | 113.9 |
| C7-N8-C9 | 111.9 |
| N8-C9-C4 | 113.5 |
| C2-C10-C11 | 117.3 |
| C2-C10-C15 | 123.1 |

## O=C(N[C@@H]1CCCNC1)c1n[nH]nc1NS(=O)(=O)c1ccncc1

| bond | length (Å) |
| --- | --- |
| O1=C2 | 1.230 |
| C2-N3 | 1.343 |
| N3-C4 | 1.452 |
| C4-C5 | 1.521 |
| C5-C6 | 1.525 |
| C6-C7 | 1.526 |
| C7-N8 | 1.458 |
| N8-C9 | 1.453 |
| C2-C10 | 1.472 |
| C10:N11 | 1.334 |
| N11:N12 | 1.312 |
| N12:N13 | 1.334 |
| N13:C14 | 1.329 |
| C14-N15 | 1.379 |
| N15-S16 | 1.641 |
| S16=O17 | 1.419 |
| S16=O18 | 1.423 |
| S16-C19 | 1.765 |
| C19:C20 | 1.387 |
| C20:C21 | 1.391 |
| C21:N22 | 1.334 |
| N22:C23 | 1.336 |
| C23:C24 | 1.389 |
| C9-C4 | 1.532 |
| C14:C10 | 1.407 |
| C24:C19 | 1.388 |
| N3-H25 | 1.007 |
| C4-H26 | 1.092 |
| C5-H27 | 1.091 |
| C5-H28 | 1.096 |
| C6-H29 | 1.091 |
| C6-H30 | 1.094 |
| C7-H31 | 1.094 |
| C7-H32 | 1.089 |
| N8-H33 | 1.012 |
| C9-H34 | 1.095 |
| C9-H35 | 1.089 |
| N12-H36 | 1.004 |
| N15-H37 | 1.016 |
| C20-H38 | 1.079 |
| C21-H39 | 1.082 |
| C23-H40 | 1.082 |
| C24-H41 | 1.080 |

| angle | value (degrees) |
| --- | --- |
| O1-C2-N3 | 124.3 |
| O1-C2-C10 | 119.6 |
| N3-C2-C10 | 116.1 |
| C2-N3-C4 | 122.3 |
| N3-C4-C5 | 110.0 |
| N3-C4-C9 | 111.0 |
| C5-C4-C9 | 110.5 |
| C4-C5-C6 | 110.1 |
| C5-C6-C7 | 110.5 |
| C6-C7-N8 | 113.7 |
| C7-N8-C9 | 112.0 |
| N8-C9-C4 | 113.5 |
| C2-C10-N11 | 125.5 |
| C2-C10-C14 | 126.3 |